# Computed geometry and vibrations (isolated molecules, Å, at the energy minimum)

## FC[C@@H]1O[C@@H]1OC(F)(F)F, C4H4F4O2

Vibrational wavenumbers, cm⁻¹: 30, 70, 94, 109, 200, 274, 352, 435, 458, 540, 542, 617, 663, 702, 817, 857, 941, 990, 1075, 1097, 1111, 1162, 1185, 1218, 1269, 1279, 1306, 1321, 1371, 1432, 1504, 1521, 3069, 3146, 3162, 3183
Zero-point energy: 55.9 kcal/mol
Entropy at 298.15 K (vibrations below 60 cm^-1 counted as 60): 402.9 J/(mol K)
Rotational constants (GHz): 3.102, 0.659, 0.626

14
FC[C@@H]1O[C@@H]1OC(F)(F)F
H -0.9691 -0.3528 1.7163
H 0.5671 0.8563 -1.5356
F 2.3691 -0.8019 -1.6697
F -2.3835 1.0629 1.9450
F 0.6643 -2.0995 -1.6313
C -0.9115 1.0731 0.1247
F 2.1805 -2.2754 -0.1101
C 0.0772 0.3912 -0.6906
O -1.2687 0.0659 -0.8493
C -1.1006 0.7143 1.5621
H -1.2089 2.0781 -0.1489
O 0.8757 -0.5588 -0.0381
H -0.4015 1.2725 2.1853
C 1.5097 -1.4260 -0.8596

## FC[C@@H]1O[C@H]1OC(F)(F)F, C4H4F4O2

Vibrational wavenumbers, cm⁻¹: 33, 66, 103, 126, 208, 254, 334, 393, 443, 541, 601, 646, 685, 693, 791, 895, 934, 970, 1034, 1118, 1143, 1154, 1169, 1219, 1265, 1284, 1296, 1317, 1369, 1429, 1507, 1532, 3064, 3119, 3150, 3201
Zero-point energy: 55.9 kcal/mol
Entropy at 298.15 K (vibrations below 60 cm^-1 counted as 60): 401.8 J/(mol K)
Rotational constants (GHz): 3.244, 0.655, 0.634

14
FC[C@@H]1O[C@H]1OC(F)(F)F
H 1.7630 1.6979 1.7390
F -1.7998 -1.5024 -1.7408
H -0.5362 -0.7329 0.8578
C 0.5116 1.0930 0.1270
H 1.2233 1.3578 -0.6473
C -0.6076 -1.9769 -1.3954
O 0.2586 -0.9957 -1.0587
F -0.0480 1.1586 2.4228
O -0.8448 0.9802 -0.3400
C -0.1546 -0.1875 0.0063
C 0.7152 1.7658 1.4471
H 0.4183 2.8123 1.3881
F -0.0958 -2.6354 -2.4151
F -0.8031 -2.8348 -0.3907

## FC[C@@H]1O[C@H]1c1ccc(C(F)(F)F)cc1, C10H8F4O

Vibrational wavenumbers, cm⁻¹: 6, 47, 52, 70, 135, 143, 177, 209, 256, 299, 345, 405, 409, 435, 468, 527, 584, 605, 620, 642, 670, 752, 769, 805, 845, 859, 870, 912, 969, 980, 997, 1036, 1037, 1090, 1118, 1126, 1133, 1154, 1178, 1200, 1206, 1237, 1274, 1292, 1324, 1340, 1360, 1369, 1426, 1441, 1503, 1507, 1564, 1632, 1672, 3057, 3112, 3118, 3165, 3184, 3194, 3208, 3218
Zero-point energy: 103.4 kcal/mol
Entropy at 298.15 K (vibrations below 60 cm^-1 counted as 60): 481.4 J/(mol K)
Rotational constants (GHz): 2.012, 0.220, 0.211

23
FC[C@@H]1O[C@H]1c1ccc(C(F)(F)F)cc1
H 0.7200 3.1987 -0.0921
F -0.7912 -2.4108 3.7576
H 0.5008 -0.8362 2.4362
F 0.5949 3.9931 -2.3588
F 1.9910 2.6613 -3.3125
C 0.1465 -1.1314 1.4563
C 0.3249 -0.1413 0.3663
H 0.2369 -1.5959 -1.2046
C -1.5471 -2.7063 2.6412
C 0.4579 0.3937 -1.9801
C -0.9280 -2.1289 1.4064
H -1.5796 -2.1242 0.5365
O 0.4160 -2.5016 1.1322
C 0.5932 1.7427 -1.6601
H 0.4582 0.0835 -3.0153
C 0.6072 2.1528 -0.3343
F -0.1046 2.5173 -3.7653
C 0.3242 -0.5445 -0.9692
H -2.5454 -2.2927 2.7850
H -1.6100 -3.7913 2.5578
C 0.4764 1.2067 0.6763
H 0.4914 1.5211 1.7114
C 0.7663 2.7340 -2.7710

## FC[C@@H]1O[C@@H]1c1ccco1, C7H7FO2

Vibrational wavenumbers, cm⁻¹: 43, 61, 122, 167, 251, 294, 416, 473, 501, 609, 660, 744, 757, 832, 841, 883, 890, 905, 965, 1023, 1025, 1062, 1079, 1103, 1139, 1173, 1179, 1239, 1252, 1270, 1274, 1373, 1401, 1449, 1499, 1519, 1552, 1650, 3071, 3130, 3140, 3150, 3263, 3275, 3296
Zero-point energy: 81.5 kcal/mol
Entropy at 298.15 K (vibrations below 60 cm^-1 counted as 60): 390.1 J/(mol K)
Rotational constants (GHz): 2.359, 0.902, 0.802

17
FC[C@@H]1O[C@@H]1c1ccco1
F -2.8820 0.3444 0.7991
H 1.0031 0.6148 2.0683
O 0.3284 2.0382 0.6447
C 0.9704 -0.2547 -1.2177
C 1.2338 -2.3487 -0.5025
O 0.9402 -1.5794 0.5817
H 1.4787 -1.9456 -2.6211
H -2.4115 2.0858 -0.0880
C -1.9295 1.1513 0.1969
C 1.2669 -1.5958 -1.6270
H -1.1595 1.8010 2.1407
C -0.8348 1.4095 1.1827
H -1.5505 0.6445 -0.6879
C 0.4561 0.7046 1.1364
C 0.7796 -0.3087 0.1238
H 0.9216 0.6316 -1.8239
H 1.3892 -3.3928 -0.3061

## FC[C@@H]1O[C@H]1c1ccco1, C7H7FO2

Vibrational wavenumbers, cm⁻¹: 57, 80, 114, 165, 201, 287, 409, 439, 608, 611, 686, 750, 758, 805, 828, 882, 900, 904, 933, 977, 1028, 1041, 1102, 1121, 1129, 1156, 1188, 1242, 1261, 1292, 1302, 1343, 1423, 1431, 1485, 1505, 1556, 1654, 3057, 3112, 3135, 3179, 3260, 3271, 3294
Zero-point energy: 81.4 kcal/mol
Entropy at 298.15 K (vibrations below 60 cm^-1 counted as 60): 389.6 J/(mol K)
Rotational constants (GHz): 4.160, 0.691, 0.646

17
FC[C@@H]1O[C@H]1c1ccco1
O -0.8192 0.7012 1.2196
C -0.6780 -1.5298 -2.5070
H -1.6974 -0.5585 -0.8384
C -0.7722 -0.5209 -1.4053
H 1.2167 1.4132 3.6755
H 1.3870 -0.3101 -1.0968
H -0.9602 -2.5147 -2.1343
C 1.3894 0.7107 1.5390
H -1.3332 -1.2495 -3.3316
O -0.3210 0.7947 -1.7031
F 0.6100 -1.6080 -2.9995
C 0.3938 0.4658 0.6491
C 0.4172 0.0130 -0.7423
H -1.4474 1.3444 3.0808
C 0.7504 1.1306 2.7491
H 2.4435 0.6091 1.3513
C -0.5796 1.1088 2.4939